Geometry (computed, gas phase, Å, at the energy minimum):

25
C8H12N4O
H -1.3867 1.6495 1.2223
N 0.4650 -0.3113 -1.8614
C 1.5486 -0.2203 1.4648
C 0.7307 -1.0529 0.4714
H 2.0016 -2.7695 0.6238
H -0.0517 -2.3909 1.9676
H 2.4586 -1.6735 -0.6882
H -1.0770 -0.9791 1.6853
C 0.1659 -0.1227 -0.5787
H 1.0612 -2.7243 -0.8744
O -1.9672 2.3647 1.5680
H -2.3748 3.4156 -1.4642
H 2.3759 0.2832 0.9640
C 1.6169 -2.1186 -0.1612
N -0.8803 1.5747 -2.3916
H 1.9632 -0.8777 2.2286
N -0.6292 0.8677 -0.1461
C -0.4401 -1.7186 1.2030
C -2.0017 2.7846 -0.6715
C -1.1266 1.6852 -1.0778
H -1.0493 -2.3034 0.5132
N -2.3938 3.1101 0.5138
H 0.1441 0.4318 -3.7573
C -0.0851 0.5644 -2.7079
H 0.9317 0.5311 1.9546

Structure: CC(C)(C)c1ncnc(/C=N\O)n1

45
C16H24N4O
H 3.5416 -3.4432 1.1709
C -2.1918 0.7691 -3.9127
N -2.7476 0.1596 0.7313
H -3.2425 0.5822 -0.0298
N 1.7274 -0.3837 -1.2305
C 1.4777 0.0935 1.0746
C -0.9129 0.1292 -1.8393
H -3.1379 0.4405 1.6163
C -2.2745 0.5580 -2.3961
H -3.0262 -1.4077 -2.8425
H 2.9913 -1.5974 2.7022
H -1.4379 1.5102 -4.1700
C 2.9743 -0.0092 1.2284
H -4.2898 -0.2331 -2.4826
O 3.7644 -2.3154 -0.4875
C 0.8804 -0.0475 -0.2090
C -0.5255 0.1144 -0.4446
H 3.2670 -1.6039 -0.9160
H 1.0991 -0.5648 4.0356
H -1.3712 0.4907 2.8323
H 2.2070 0.7027 3.5548
H 2.0680 -2.6224 0.6599
C -1.3538 0.2535 0.7219
H -1.9495 -0.1512 -4.4354
N 0.3229 1.3262 4.3651
N -0.0501 -0.2046 -2.7779
C -0.7478 0.3605 1.9572
C 1.1527 0.4218 3.5689
H -3.3438 -0.9663 -1.1782
C -2.6953 1.9240 -1.8154
C 3.4553 -1.3721 1.7374
H -3.7678 2.0754 -1.9470
H 1.8636 -0.8440 -3.2142
C 1.2114 -0.5039 -2.4195
H -2.1834 2.7137 -2.3645
H 0.4343 2.2764 4.0349
C -3.2964 -0.5778 -2.1902
C 0.6380 0.3049 2.1527
H 4.5347 -1.3282 1.8941
H -3.1645 1.1262 -4.2568
C 3.1523 -2.5072 0.7720
H 3.4489 0.1993 0.2728
H -2.4467 2.0732 -0.7683
H 0.6289 1.3135 5.3283
H 3.3159 0.7650 1.9164

Structure: CC(C)(C)c1ncnc2c(CCCO)c(CN)cc(N)c12